Calculated conformers (isolated molecules, atoms numbered as in the SMILES, hydrogens last, machine-learned potential, ±0.4 kJ/mol)

COC(=O)[C@H]1N[C@H]1Cc1ccccc1

| conformer | shape | ΔE (kJ/mol) |
| --- | --- | --- |
| 1 | C1-O2-C3-O4 -1°; O2-C3-C5-N6 165°; N6-C7-C8-C9 153°; C7-C8-C9-C10 -103° | 0.0 |
| 2 | C1-O2-C3-O4 -1°; O2-C3-C5-N6 166°; N6-C7-C8-C9 151°; C7-C8-C9-C10 -106° | 0.1 |
| 3 | C1-O2-C3-O4 0°; O2-C3-C5-N6 166°; N6-C7-C8-C9 -73°; C7-C8-C9-C10 -83° | 4.6 |
| 4 | C1-O2-C3-O4 -1°; O2-C3-C5-N6 166°; N6-C7-C8-C9 -85°; C7-C8-C9-C10 27° | 5.0 |

COC(=O)[C@H]1N[C@@H]1Cc1ccccc1

| conformer | shape | ΔE (kJ/mol) |
| --- | --- | --- |
| 1 | C1-O2-C3-O4 -1°; O2-C3-C5-N6 160°; N6-C7-C8-C9 85°; C7-C8-C9-C10 -73° | 0.0 |
| 2 | C1-O2-C3-O4 -1°; O2-C3-C5-N6 159°; N6-C7-C8-C9 -156°; C7-C8-C9-C10 -86° | 0.8 |

COC(=O)[C@H]1N[C@H]1OC(C)=O

| conformer | shape | ΔE (kJ/mol) |
| --- | --- | --- |
| 1 | C1-O2-C3-O4 -4°; O2-C3-C5-N6 161°; N6-C7-O8-C9 137°; C7-O8-C9-C10 -176° | 0.0 |
| 2 | C1-O2-C3-O4 2°; O2-C3-C5-N6 -9°; N6-C7-O8-C9 168°; C7-O8-C9-C10 179° | 11.8 |

COC(=O)[C@H]1N[C@H]1S

| conformer | shape | ΔE (kJ/mol) |
| --- | --- | --- |
| 1 | C1-O2-C3-O4 -1°; O2-C3-C5-N6 163°; N6-C7-S8-H15 47° | 0.0 |
| 2 | C1-O2-C3-O4 0°; O2-C3-C5-N6 172°; N6-C7-S8-H15 -87° | 4.9 |
| 3 | C1-O2-C3-O4 0°; O2-C3-C5-N6 178°; N6-C7-S8-H15 162° | 8.7 |
| 4 | C1-O2-C3-O4 5°; O2-C3-C5-N6 9°; N6-C7-S8-H15 140° | 12.3 |
| 5 | C1-O2-C3-O4 1°; O2-C3-C5-N6 -13°; N6-C7-S8-H15 46° | 12.8 |